Geometry, computed (gas phase, Å, at the energy minimum):

C#CC/C=C/[C@@H]1C[C@@H]1S(C)(=O)=O, C9H12O2S

Rotational constants (GHz): 1.364, 0.507, 0.435

24
C9H12O2S
H -1.740 1.181 1.656
C 0.887 1.562 -2.597
C -0.890 -0.841 1.776
C -0.691 -0.246 -1.937
C 0.047 0.455 -3.046
S 0.664 -0.211 2.296
C 1.828 -1.120 1.329
C -0.683 0.128 -0.657
C -1.444 -0.593 0.382
H 2.811 -0.781 1.647
H -0.673 0.826 -3.780
H -0.110 0.994 -0.348
H 1.665 -0.897 0.277
H -1.108 -1.790 2.244
H -2.982 -0.139 1.937
H 0.668 -0.269 -3.579
H -1.271 -1.110 -2.242
H 1.707 -2.179 1.537
H 2.184 3.264 -1.854
H -2.032 -1.424 0.014
O 0.840 -0.585 3.668
C -2.008 0.139 1.567
C 1.577 2.466 -2.200
O 0.754 1.169 1.911

C#CC/C=C/[C@@H]1C[C@H]1S(C)(=O)=O, C9H12O2S

Rotational constants (GHz): 2.256, 0.331, 0.315

24
C9H12O2S
S 1.259 -0.454 2.454
C 0.025 -0.938 0.015
H -1.155 -1.852 1.648
C -1.095 -0.979 1.015
H 1.015 1.752 -3.449
H -1.754 -0.680 -5.485
H -0.438 -0.528 4.088
H 0.740 1.504 -0.962
C -0.176 -0.343 -1.327
C 0.221 0.878 -1.680
H 1.185 -0.187 4.753
C 0.478 0.041 3.958
C -1.246 -0.064 -4.785
C -0.666 0.642 -4.000
H 0.283 1.109 3.922
C 0.035 1.491 -3.042
H -0.506 2.435 -2.942
O 1.402 -1.882 2.482
H -0.065 1.010 1.106
H -2.031 -0.509 0.749
H 0.679 -1.800 0.059
H -0.667 -0.972 -2.061
O 2.406 0.382 2.257
C 0.073 -0.055 1.230

C#CC/C=C\[C@@H]1C[C@H]1S(C)(=O)=O, C9H12O2S

Rotational constants (GHz): 1.282, 0.536, 0.426

24
C9H12O2S
H -2.396 1.881 1.288
C -0.506 0.971 0.546
H -2.248 -0.436 0.350
C -0.104 0.403 1.845
H 2.233 1.045 0.616
H 3.230 0.406 1.901
H 1.308 -0.395 3.154
H 0.356 -1.057 -1.639
H -0.902 0.234 2.560
H -1.785 2.559 -0.304
C 2.589 -1.011 0.506
S -1.638 0.184 -1.885
C -1.706 0.359 -0.143
C 2.762 -2.016 -0.137
H -0.505 -1.365 -3.178
C 2.348 0.200 1.294
C -1.782 1.749 0.409
O -0.938 1.325 -2.406
H 2.931 -2.903 -0.697
H -1.106 -2.096 -1.665
H 0.280 1.274 -0.131
O -2.950 -0.135 -2.365
C 1.139 0.056 2.185
C -0.611 -1.234 -2.103

C#CC/C=C/[C@@H]1C[C@@H]1[S@@](C)=O, C9H12OS

Rotational constants (GHz): 1.565, 0.510, 0.441

23
C9H12OS
H -2.352 -4.465 -0.953
C 0.606 0.140 -0.676
C -0.614 -3.075 -1.383
C -0.982 0.245 2.310
H -0.744 -0.399 -2.194
O 1.627 0.676 2.185
H 2.113 2.221 0.242
H -0.880 -0.386 1.430
H 1.391 -0.186 -0.004
C 0.492 -2.153 -1.656
H -1.926 0.789 2.293
S 0.362 1.437 2.346
C 1.153 2.597 -0.085
C 0.179 1.548 -0.561
H 0.872 -2.356 -2.659
H 1.307 -2.348 -0.958
H -0.538 1.866 -1.308
H -0.908 -0.345 3.219
C -1.542 -3.809 -1.154
C 0.062 -0.717 -1.541
H -0.824 2.928 0.880
C -0.006 2.226 0.783
H 1.152 3.567 -0.556